# Bonds broken and formed, calculated (gas phase, 298.15 K, bond dissociation enthalpies in kJ/mol, ±2 kJ/mol)

CCc1ccccc1S + OO → O + CC(O)c1ccccc1S; broken H-C in CCc1ccccc1S 366.6, O-O in OO 209.5; formed H-O in O 496.4, C-O in CC(O)c1ccccc1S 348.8; ΔH 576.1 - 845.2 = -269.1 kJ/mol